Computed heats of reaction (gas phase, 298.15 K, ±4 kJ/mol)

reaction: heat of reaction (kJ/mol)
COC(=O)C(=O)C1CCC(P(C)C)CC1N(C)c1ccncn1 + ClCl (chlorine) -> COC(=O)C(=O)C1(Cl)CCC(P(C)C)CC1N(C)c1ccncn1 + Cl (hydrogen chloride): -89
COC(=O)C(=O)C1CCC(P(C)C)CC1N(C)c1ccncn1 + NO (hydroxylamine) -> COC(=O)C(=NO)C1CCC(P(C)C)CC1N(C)c1ccncn1 + O (water): -50
COC(=O)C(=O)C1CCC(P(C)C)CC1N(C)c1ccncn1 + O[N+](=O)[O-] (nitric acid) -> COC(=O)C(=O)C1CCC(P(C)C)CC1N(C)c1cc([N+](=O)[O-])ncn1 + O (water): -92
COC(=O)C(=O)C1CCC(P(C)C)CC1N(C)c1ccncn1 + CO (methanol) -> COC(=O)C(O)(OC)C1CCC(P(C)C)CC1N(C)c1ccncn1: -47
COC(=O)C(=O)c1cccc(C=O)c1 + CN (methylamine) -> CN=Cc1cccc(C(=O)C(=O)OC)c1 + O (water): -25
COC(=O)C(=O)c1cccc(C=O)c1 + CO (methanol) -> COC(=O)C(=O)c1cccc(C(O)OC)c1: -36
COC(=O)C(=O)c1cccc(C=O)c1 + ClCl (chlorine) -> COC(=O)C(=O)c1cccc(C=O)c1Cl + Cl (hydrogen chloride): -99
COC(=O)C(=O)c1cccc(C=O)c1 + C (methane) -> COC(C)=O (methyl acetate) + O=Cc1cccc(C=O)c1: -6
COC(=O)C(C#N)(SC)n1nc(C)c2nncnc21 + OO (hydrogen peroxide) -> COC(=O)C(C#N)(n1nc(C)c2nncnc21)S(C)=O + O (water): -204
COC(=O)C(C#N)(SC)n1nc(C)c2nncnc21 + ClCl (chlorine) -> COC(=O)C(C#N)(SC)n1nc(C)c2nnc(Cl)nc21 + Cl (hydrogen chloride): -117
COC(=O)C(C#N)(SC)n1nc(C)c2nncnc21 + ClCl (chlorine) -> COC(=O)C(C#N)(SCCl)n1nc(C)c2nncnc21 + Cl (hydrogen chloride): -108
COC(=O)C(C#N)(SC)n1nc(C)c2nncnc21 + ClCl (chlorine) -> COC(=O)C(C#N)(SC)n1nc(CCl)c2nncnc21 + Cl (hydrogen chloride): -101
COC(=O)C(C(=O)O)c1nncc(NO)c1N + O[N+](=O)[O-] (nitric acid) -> COC(=O)C(C(=O)O)c1nnc([N+](=O)[O-])c(NO)c1N + O (water): -91
COC(=O)C(C(=O)O)c1nncc(NO)c1N + ClCl (chlorine) -> COC(=O)C(C(=O)O)c1nnc(Cl)c(NO)c1N + Cl (hydrogen chloride): -122
COC(=O)C(C(=O)O)c1nncc(NO)c1N + CN (methylamine) -> CNC(=O)C(C(=O)OC)c1nncc(NO)c1N + O (water): -46
COC(=O)C(C(=O)O)c1nncc(NO)c1N + C (methane) -> CC(C(=O)O)c1nncc(NO)c1N + COC=O (methyl formate): 36
COC(=O)C(C(=O)c1ncnc2cnccc12)S(N)(=O)=O + C#N (hydrogen cyanide) -> COC(=O)C(C(O)(C#N)c1ncnc2cnccc12)S(N)(=O)=O: -32
COC(=O)C(C(=O)c1ncnc2cnccc12)S(N)(=O)=O + [H][H] (hydrogen) -> COC(=O)C(C(O)c1ncnc2cnccc12)S(N)(=O)=O: -78
COC(=O)C(C(=O)c1ncnc2cnccc12)S(N)(=O)=O + ClCl (chlorine) -> COC(=O)C(C(=O)c1ncnc2cnc(Cl)cc12)S(N)(=O)=O + Cl (hydrogen chloride): -120
COC(=O)C(C(=O)c1ncnc2cnccc12)S(N)(=O)=O + O (water) -> COC(=O)C(C(O)(O)c1ncnc2cnccc12)S(N)(=O)=O: -32
COC(=O)C(C(C)=O)C(=O)N(c1cc2ncccc2cn1)C(F)F + C#N (hydrogen cyanide) -> COC(=O)C(C(=O)N(c1cc2ncccc2cn1)C(F)F)C(C)(O)C#N: -63
COC(=O)C(C(C)=O)C(=O)N(c1cc2ncccc2cn1)C(F)F + O[N+](=O)[O-] (nitric acid) -> COC(=O)C(C(C)=O)C(=O)N(c1cc2ncc([N+](=O)[O-])cc2cn1)C(F)F + O (water): -119
COC(=O)C(C(C)=O)C(=O)N(c1cc2ncccc2cn1)C(F)F + C (methane) -> CC(=O)CC(=O)N(c1cc2ncccc2cn1)C(F)F + COC(C)=O (methyl acetate): -11
COC(=O)C(C(C)=O)C(=O)N(c1cc2ncccc2cn1)C(F)F + ClCl (chlorine) -> COC(=O)C(Cl)(C(C)=O)C(=O)N(c1cc2ncccc2cn1)C(F)F + Cl (hydrogen chloride): -98
COC(=O)C(C(C)=O)C(Oc1cccnn1)C(=O)O + NO (hydroxylamine) -> COC(=O)C(C(C)=NO)C(Oc1cccnn1)C(=O)O + O (water): -35
COC(=O)C(C(C)=O)C(Oc1cccnn1)C(=O)O + ClCl (chlorine) -> COC(=O)C(C(=O)CCl)C(Oc1cccnn1)C(=O)O + Cl (hydrogen chloride): -82
COC(=O)C(C(C)=O)C(Oc1cccnn1)C(=O)O + [H][H] (hydrogen) -> COC(=O)C(C(C)O)C(Oc1cccnn1)C(=O)O: -51
COC(=O)C(C(C)=O)C(Oc1cccnn1)C(=O)O + C#N (hydrogen cyanide) -> COC(=O)C(C(Oc1cccnn1)C(=O)O)C(C)(O)C#N: -34
COC(=O)C(C(C)=O)c1cc(Oc2nnon2)cc(N)c1F + O[N+](=O)[O-] (nitric acid) -> COC(=O)C(C(C)=O)c1cc(Oc2nnon2)c([N+](=O)[O-])c(N)c1F + O (water): -101
COC(=O)C(C(C)=O)c1cc(Oc2nnon2)cc(N)c1F + ClCl (chlorine) -> COC(=O)C(C(C)=O)c1cc(Oc2nnon2)c(Cl)c(N)c1F + Cl (hydrogen chloride): -119
COC(=O)C(C(C)=O)c1cc(Oc2nnon2)cc(N)c1F + C (methane) -> COC(=O)CC(C)=O + Cc1cc(Oc2nnon2)cc(N)c1F: 7
COC(=O)C(C(C)=O)c1cc(Oc2nnon2)cc(N)c1F + NO (hydroxylamine) -> COC(=O)C(C(C)=NO)c1cc(Oc2nnon2)cc(N)c1F + O (water): -44